Effects of one substituent (computed, gas phase, 298.15 K, machine-learned potential, ±1.9 kJ/mol)

Bond dissociation enthalpy

substituent	molecule	product	bond dissociation enthalpy (kJ/mol)
methylsulfinyl	CS(=O)CC[Si](C)(C)C	CS(=O)C[CH][Si](C)(C)C + [H]	401.5
H	CC[Si](C)(C)C	C[CH][Si](C)(C)C + [H]	405.9
4-methoxyphenyl	COc1ccc(CC[Si](C)(C)C)cc1	COc1ccc(C[CH][Si](C)(C)C)cc1 + [H]	407.6
phenyl	C[Si](C)(C)CCc1ccccc1	C[Si](C)(C)[CH]Cc1ccccc1 + [H]	407.7
aminomethyl	C[Si](C)(C)CCCN	C[Si](C)(C)[CH]CCN + [H]	408.8
fluoro	C[Si](C)(C)CCF	C[Si](C)(C)[CH]CF + [H]	408.8
cyano	C[Si](C)(C)CCC#N	C[Si](C)(C)[CH]CC#N + [H]	410.0
trifluoromethoxy	C[Si](C)(C)CCOC(F)(F)F	C[Si](C)(C)[CH]COC(F)(F)F + [H]	410.6

substituent	molecule	product	bond dissociation enthalpy (kJ/mol)
H	CC(N)c1cccs1	C[CH]c1cccs1 + [NH2]	298.9
allyl	C=CCCC(N)c1cccs1	C=CCC[CH]c1cccs1 + [NH2]	301.2
methoxymethyl	COCCC(N)c1cccs1	COCC[CH]c1cccs1 + [NH2]	302.0
isopropenyl	C=C(C)CC(N)c1cccs1	C=C(C)C[CH]c1cccs1 + [NH2]	304.6
4-fluorophenyl	NC(Cc1ccc(F)cc1)c1cccs1	[NH2] + Fc1ccc(C[CH]c2cccs2)cc1	306.2
4-nitrophenyl	NC(Cc1ccc([N+](=O)[O-])cc1)c1cccs1	[NH2] + O=[N+]([O-])c1ccc(C[CH]c2cccs2)cc1	306.6
cyano	N#CCC(N)c1cccs1	N#CC[CH]c1cccs1 + [NH2]	310.0

Proton affinity

substituent	molecule	product	proton affinity (kJ/mol)
formyl	NC(C=O)C(=O)NCOC(F)(F)F	NC(C=O)C(=[OH+])NCOC(F)(F)F	854.1
cyanomethyl	N#CCC(N)C(=O)NCOC(F)(F)F	N#CCC(N)C(=[OH+])NCOC(F)(F)F	861.5
carbamoyl	NC(=O)C(N)C(=O)NCOC(F)(F)F	NC(=O)C(N)C(=[OH+])NCOC(F)(F)F	876.6
H	NCC(=O)NCOC(F)(F)F	NCC(=[OH+])NCOC(F)(F)F	881.4
vinyl	C=CC(N)C(=O)NCOC(F)(F)F	C=CC(N)C(=[OH+])NCOC(F)(F)F	887.9
trimethylsilyl	C[Si](C)(C)C(N)C(=O)NCOC(F)(F)F	C[Si](C)(C)C(N)C(=[OH+])NCOC(F)(F)F	907.3